Reaction thermochemistry (computed, gas phase, 298.15 K, from a machine-learned potential, ±3 kJ/mol)

reaction: type | reaction enthalpy (kJ/mol)
CS(=O)(=O)C#CCC(F)F + hydrogen ([H][H]) = CS(=O)(=O)C=CCC(F)F: hydrogenation of the C#C bond to C=C | -202.1
CS(=O)(=O)C#CCC(F)F + methane (C) = CCC#CS(C)(=O)=O + FCF: exchange of groups with methane | 26.3
CS(=O)(=O)C#CCCl + chlorine (ClCl) = CS(=O)(=O)C#CC(Cl)Cl + hydrogen chloride (Cl): chlorination of a saturated carbon | -93.4
CS(=O)(=O)C#CCCl + methane (C) = methylsulfonylacetylene (C#CS(C)(=O)=O) + chloroethane (CCCl): exchange of groups with methane | 11.7
CS(=O)(=O)CC#COc1ccccc1 + hydrogen ([H][H]) = CS(=O)(=O)CC=COc1ccccc1: hydrogenation of the C#C bond to C=C | -218.8
CS(=O)(=O)CC#COc1ccccc1 + methane (C) = phenoxyacetylene (C#COc1ccccc1) + CCS(C)(=O)=O: exchange of groups with methane | 20.7
CS(=O)C#CCCC(=O)O + methylamine (CN) = CNC(=O)CCC#CS(C)=O + water (O): condensation of the acid with methylamine | -38.5
CS(=O)C#CCCC(=O)O + methane (C) = methylsulfinylacetylene (C#CS(C)=O) + CCCC(=O)O: exchange of groups with methane | 32.5
CSC#CCCCl + methane (C) = CC#CSC + chloroethane (CCCl): exchange of groups with methane | 5.9
CSC#CCCCl + water (O) = CSC#CCCO + hydrogen chloride (Cl): exchange of chlorine for hydroxyl | 18.1
CSC#CCc1ccncc1 + hydrogen peroxide (OO) = CS(=O)C#CCc1ccncc1 + water (O): oxidation of the sulfur atom with hydrogen peroxide | -190.0
CSC#CCc1ccncc1 + chlorine (ClCl) = CSC#CCc1ccnc(Cl)c1 + hydrogen chloride (Cl): chlorination of the aromatic ring | -133.0